# Bond dissociation enthalpy by substituent (computed, gas phase, 298.15 K, from a machine-learned potential, ±0.6 kcal/mol)

| substituent | molecule | product | bond dissociation enthalpy (kcal/mol) |
| --- | --- | --- | --- |
| hydroxymethyl | CC(C)(C)c1nccc(CO)n1 | CC(C)(C)c1nc[c]c(CO)n1 + [H] | 114.7 |
| fluoro | CC(C)(C)c1nccc(F)n1 | CC(C)(C)c1nc[c]c(F)n1 + [H] | 116.5 |
| ethynyl | C#Cc1ccnc(C(C)(C)C)n1 | C#Cc1[c]cnc(C(C)(C)C)n1 + [H] | 115.3 |
| formyl | CC(C)(C)c1nccc(C=O)n1 | CC(C)(C)c1nc[c]c(C=O)n1 + [H] | 116.5 |
| acetoxy | CC(=O)Oc1ccnc(C(C)(C)C)n1 | CC(=O)Oc1[c]cnc(C(C)(C)C)n1 + [H] | 114.8 |
| nitro | CC(C)(C)c1nccc([N+](=O)[O-])n1 | CC(C)(C)c1nc[c]c([N+](=O)[O-])n1 + [H] | 116.9 |
| cyano | CC(C)(C)c1nccc(C#N)n1 | CC(C)(C)c1nc[c]c(C#N)n1 + [H] | 116.0 |
| phenyl | CC(C)(C)c1nccc(-c2ccccc2)n1 | CC(C)(C)c1nc[c]c(-c2ccccc2)n1 + [H] | 113.1 |
| hydroxy | CC(C)(C)c1nccc(O)n1 | CC(C)(C)c1nc[c]c(O)n1 + [H] | 116.2 |
| ethyl | CCc1ccnc(C(C)(C)C)n1 | CCc1[c]cnc(C(C)(C)C)n1 + [H] | 114.2 |
| trifluoromethyl | CC(C)(C)c1nccc(C(F)(F)F)n1 | CC(C)(C)c1nc[c]c(C(F)(F)F)n1 + [H] | 116.0 |
| isopropenyl | C=C(C)c1ccnc(C(C)(C)C)n1 | C=C(C)c1[c]cnc(C(C)(C)C)n1 + [H] | 113.4 |
| bromo | CC(C)(C)c1nccc(Br)n1 | CC(C)(C)c1nc[c]c(Br)n1 + [H] | 115.7 |
| H | CC(C)(C)c1ncccn1 | CC(C)(C)c1nc[c]cn1 + [H] | 114.2 |
| acetamido | CC(=O)Nc1ccnc(C(C)(C)C)n1 | CC(=O)Nc1[c]cnc(C(C)(C)C)n1 + [H] | 115.5 |
| trifluoromethoxy | CC(C)(C)c1nccc(OC(F)(F)F)n1 | CC(C)(C)c1nc[c]c(OC(F)(F)F)n1 + [H] | 116.7 |

| substituent | molecule | product | bond dissociation enthalpy (kcal/mol) |
| --- | --- | --- | --- |
| carboxy | NC(=O)COC(=O)c1cccc(C(=O)O)c1 | NC(=O)COC(=O)c1[c]c(C(=O)O)ccc1 + [H] | 114.9 |
| dimethylamino | CN(C)c1cccc(C(=O)OCC(N)=O)c1 | CN(C)c1[c]c(C(=O)OCC(N)=O)ccc1 + [H] | 112.7 |
| bromo | NC(=O)COC(=O)c1cccc(Br)c1 | NC(=O)COC(=O)c1[c]c(Br)ccc1 + [H] | 113.9 |
| fluoro | NC(=O)COC(=O)c1cccc(F)c1 | NC(=O)COC(=O)c1[c]c(F)ccc1 + [H] | 115.4 |
| H | NC(=O)COC(=O)c1ccccc1 | NC(=O)COC(=O)c1[c]cccc1 + [H] | 112.8 |
| trifluoromethyl | NC(=O)COC(=O)c1cccc(C(F)(F)F)c1 | NC(=O)COC(=O)c1[c]c(C(F)(F)F)ccc1 + [H] | 114.1 |
| ethynyl | C#Cc1cccc(C(=O)OCC(N)=O)c1 | C#Cc1[c]c(C(=O)OCC(N)=O)ccc1 + [H] | 113.9 |
| tert-butyl | CC(C)(C)c1cccc(C(=O)OCC(N)=O)c1 | CC(C)(C)c1[c]c(C(=O)OCC(N)=O)ccc1 + [H] | 112.2 |
| chloro | NC(=O)COC(=O)c1cccc(Cl)c1 | NC(=O)COC(=O)c1[c]c(Cl)ccc1 + [H] | 114.4 |
| isopropyl | CC(C)c1cccc(C(=O)OCC(N)=O)c1 | CC(C)c1[c]c(C(=O)OCC(N)=O)ccc1 + [H] | 113.4 |
| methyl | Cc1cccc(C(=O)OCC(N)=O)c1 | Cc1[c]c(C(=O)OCC(N)=O)ccc1 + [H] | 112.7 |
| vinyl | C=Cc1cccc(C(=O)OCC(N)=O)c1 | C=Cc1[c]c(C(=O)OCC(N)=O)ccc1 + [H] | 112.5 |
| hydroxy | NC(=O)COC(=O)c1cccc(O)c1 | NC(=O)COC(=O)c1[c]c(O)ccc1 + [H] | 114.8 |
| aminomethyl | NCc1cccc(C(=O)OCC(N)=O)c1 | NCc1[c]c(C(=O)OCC(N)=O)ccc1 + [H] | 113.4 |
| mercapto | NC(=O)COC(=O)c1cccc(S)c1 | NC(=O)COC(=O)c1[c]c(S)ccc1 + [H] | 113.8 |
| methylthio | CSc1cccc(C(=O)OCC(N)=O)c1 | CSc1[c]c(C(=O)OCC(N)=O)ccc1 + [H] | 113.2 |
| acetamido | CC(=O)Nc1cccc(C(=O)OCC(N)=O)c1 | CC(=O)Nc1[c]c(C(=O)OCC(N)=O)ccc1 + [H] | 111.9 |
| methoxy | COc1cccc(C(=O)OCC(N)=O)c1 | COc1[c]c(C(=O)OCC(N)=O)ccc1 + [H] | 113.3 |
| carbamoyl | NC(=O)COC(=O)c1cccc(C(N)=O)c1 | NC(=O)COC(=O)c1[c]c(C(N)=O)ccc1 + [H] | 113.1 |
| methylsulfonyl | CS(=O)(=O)c1cccc(C(=O)OCC(N)=O)c1 | CS(=O)(=O)c1[c]c(C(=O)OCC(N)=O)ccc1 + [H] | 114.7 |
| nitro | NC(=O)COC(=O)c1cccc([N+](=O)[O-])c1 | NC(=O)COC(=O)c1[c]c([N+](=O)[O-])ccc1 + [H] | 115.6 |
| ethyl | CCc1cccc(C(=O)OCC(N)=O)c1 | CCc1[c]c(C(=O)OCC(N)=O)ccc1 + [H] | 112.7 |
| amino | NC(=O)COC(=O)c1cccc(N)c1 | NC(=O)COC(=O)c1[c]c(N)ccc1 + [H] | 113.7 |
| formyl | NC(=O)COC(=O)c1cccc(C=O)c1 | NC(=O)COC(=O)c1[c]c(C=O)ccc1 + [H] | 115.0 |
| acetyl | CC(=O)c1cccc(C(=O)OCC(N)=O)c1 | CC(=O)c1[c]c(C(=O)OCC(N)=O)ccc1 + [H] | 113.4 |
| acetoxy | CC(=O)Oc1cccc(C(=O)OCC(N)=O)c1 | CC(=O)Oc1[c]c(C(=O)OCC(N)=O)ccc1 + [H] | 112.3 |
| cyano | N#Cc1cccc(C(=O)OCC(N)=O)c1 | N#Cc1[c]c(C(=O)OCC(N)=O)ccc1 + [H] | 114.4 |
| cyclopropyl | NC(=O)COC(=O)c1cccc(C2CC2)c1 | NC(=O)COC(=O)c1[c]c(C2CC2)ccc1 + [H] | 114.1 |
| methoxycarbonyl | COC(=O)c1cccc(C(=O)OCC(N)=O)c1 | COC(=O)c1[c]c(C(=O)OCC(N)=O)ccc1 + [H] | 113.5 |
| hydroxymethyl | NC(=O)COC(=O)c1cccc(CO)c1 | NC(=O)COC(=O)c1[c]c(CO)ccc1 + [H] | 113.5 |